Calculated reaction energies (isolated molecules, 298.15 K, machine-learned potential, ±3 kJ/mol)

{"reaction": "CNC#Cc1onnc1C#N + ClCl (chlorine) ⇌ N#Cc1nnoc1C#CNCCl + Cl (hydrogen chloride)", "reaction_enthalpy_kj_per_mol": -121.0}
{"reaction": "CNC#Cc1onnc1C#N + C (methane) ⇌ C#CNC + Cc1onnc1C#N", "reaction_enthalpy_kj_per_mol": 22.0}